# Computed bond dissociation enthalpies (gas phase, 298.15 K, some bonds left out, from a machine-learned potential, ±1.9 kJ/mol)

## COC(C)CCl

| bond | radicals formed | bond dissociation enthalpy (kJ/mol) |
| --- | --- | --- |
| C-O | [CH3] + CC([O])CCl | 351.0 |
| C-O | C[O] + C[CH]CCl | 352.1 |
| C-C | CO[CH]CCl + [CH3] | 351.2 |
| C-C | C[CH]OC + [CH2]Cl | 351.5 |
| C-Cl | [CH2]C(C)OC + [Cl] | 357.5 |
| C-H | [CH2]OC(C)CCl + [H] | 399.1 |
| C-H | CO[C](C)CCl + [H] | 381.3 |
| C-H | [CH2]C(CCl)OC + [H] | 428.7 |
| C-H | COC(C)[CH]Cl + [H] | 408.2 |

## OCNCF

| bond | radicals formed | bond dissociation enthalpy (kJ/mol) |
| --- | --- | --- |
| C-O | [OH] + [CH2]NCF | 395.3 |
| C-N | [CH2]O + [NH]CF | 372.1 |
| C-N | [NH]CO + [CH2]F | 393.0 |
| C-F | [CH2]NCO + [F] | 473.1 |
| O-H | [O]CNCF + [H] | 452.4 |
| C-H | O[CH]NCF + [H] | 402.7 |
| N-H | OC[N]CF + [H] | 428.8 |
| C-H | OCN[CH]F + [H] | 419.5 |

## C=CCC=NCCO

| bond | radicals formed | bond dissociation enthalpy (kJ/mol) |
| --- | --- | --- |
| C-C | [CH]=C + [CH2]C=NCCO | 372.4 |
| C-C | [CH2]C=C + [CH]=NCCO | 317.6 |
| C-N | C=CCC=[N] + [CH2]CO | 323.3 |
| C-C | [CH2]N=CCC=C + [CH2]O | 322.3 |
| C-O | [CH2]CN=CCC=C + [OH] | 403.1 |
| C-H | [CH]=CCC=NCCO + [H] | 467.6 |
| C-H | C=[C]CC=NCCO + [H] | 454.3 |
| C-H | C=C[CH]C=NCCO + [H] | 334.3 |
| C-H | C=CC[C]=NCCO + [H] | 410.3 |
| C-H | C=CCC=N[CH]CO + [H] | 362.8 |
| C-H | C=CCC=NC[CH]O + [H] | 397.1 |
| O-H | C=CCC=NCC[O] + [H] | 445.6 |

## CN(C)C1COC(O)C1

| bond | radicals formed | bond dissociation enthalpy (kJ/mol) |
| --- | --- | --- |
| C-N | [CH3] + C[N]C1COC(O)C1 | 327.8 |
| C-N | C[N]C + OC1C[CH]CO1 | 325.8 |
| C-O | CN(C)C1C[CH]OC1 + [OH] | 412.7 |
| C-H | [CH2]N(C)C1COC(O)C1 + [H] | 391.9 |
| C-H | CN(C)[C]1COC(O)C1 + [H] | 385.1 |
| C-H | CN(C)C1[CH]OC(O)C1 + [H] | 400.7 |
| C-H | CN(C)C1CO[C](O)C1 + [H] | 401.3 |
| O-H | CN(C)C1COC([O])C1 + [H] | 444.2 |
| C-H | CN(C)C1[CH]C(O)OC1 + [H] | 421.7 |

## OB(O)n1cccn1

| bond | radicals formed | bond dissociation enthalpy (kJ/mol) |
| --- | --- | --- |
| B-O | [OH] + O[B]n1cccn1 | 635.0 |
| B-N | O[B]O + C1=C[N]N=C1 | 560.1 |
| O-H | [O]B(O)n1cccn1 + [H] | 507.8 |
| C-H | OB(O)n1[c]ccn1 + [H] | 503.1 |
| C-H | OB(O)n1c[c]cn1 + [H] | 504.8 |
| C-H | OB(O)n1cc[c]n1 + [H] | 489.8 |

## CC(=O)C=C(O)C(C)C

| bond | radicals formed | bond dissociation enthalpy (kJ/mol) |
| --- | --- | --- |
| C-C | [CH3] + CC(C)C(O)=C[C]=O | 371.4 |
| C-C | C[C]=O + [CH]=C(O)C(C)C | 457.3 |
| C-O | CC(=O)C=[C]C(C)C + [OH] | 500.2 |
| C-C | C[CH]C(O)=CC(C)=O + [CH3] | 318.7 |
| C-H | [CH2]C(=O)C=C(O)C(C)C + [H] | 401.6 |
| C-H | CC(=O)[C]=C(O)C(C)C + [H] | 485.3 |
| O-H | CC(=O)C=C([O])C(C)C + [H] | 400.9 |
| C-H | C[C](C)C(O)=CC(C)=O + [H] | 358.9 |
| C-H | [CH2]C(C)C(O)=CC(C)=O + [H] | 428.3 |

## COC(O)C(O)CCF

| bond | radicals formed | bond dissociation enthalpy (kJ/mol) |
| --- | --- | --- |
| C-O | [CH3] + [O]C(O)C(O)CCF | 353.4 |
| C-O | C[O] + O[CH]C(O)CCF | 384.6 |
| C-O | CO[CH]C(O)CCF + [OH] | 423.6 |
| C-C | CO[CH]O + O[CH]CCF | 367.0 |
| C-O | COC(O)[CH]CCF + [OH] | 411.9 |
| C-C | COC(O)[CH]O + [CH2]CF | 371.8 |
| C-C | [CH2]C(O)C(O)OC + [CH2]F | 392.2 |
| C-F | [CH2]CC(O)C(O)OC + [F] | 477.0 |
| C-H | [CH2]OC(O)C(O)CCF + [H] | 409.9 |
| C-H | CO[C](O)C(O)CCF + [H] | 416.4 |
| O-H | COC([O])C(O)CCF + [H] | 450.3 |
| C-H | COC(O)[C](O)CCF + [H] | 396.3 |
| O-H | COC(O)C([O])CCF + [H] | 450.2 |
| C-H | COC(O)C(O)[CH]CF + [H] | 425.8 |
| C-H | COC(O)C(O)C[CH]F + [H] | 420.5 |

## CCc1ccc(S)[nH]1

| bond | radicals formed | bond dissociation enthalpy (kJ/mol) |
| --- | --- | --- |
| C-C | [CH3] + [CH2]c1ccc(S)[nH]1 | 312.9 |
| C-C | [CH2]C + Sc1cc[c][nH]1 | 458.6 |
| C-S | CCc1cc[c][nH]1 + [SH] | 401.0 |
| C-H | [CH2]Cc1ccc(S)[nH]1 + [H] | 423.3 |
| C-H | C[CH]c1ccc(S)[nH]1 + [H] | 355.7 |
| C-H | CCc1[c]cc(S)[nH]1 + [H] | 498.3 |
| C-H | CCc1c[c]c(S)[nH]1 + [H] | 501.2 |
| S-H | CCc1ccc([S])[nH]1 + [H] | 292.0 |
| N-H | CCC1=CC=C(S)[N]1 + [H] | 355.3 |